A distorted molecule: computed positions (Å) and forces (eV/Å, ±0.009); atoms in the order of the SMILES, hydrogens last

CO/C=C/[C@H](O)[S@@](C)=O

Energy above the relaxed shape: 2.52 eV

19
positions, forces
C -1.87 1.58 1.88 3.11 -0.59 1.02
O -2.41 1.16 0.70 -1.49 -1.33 -3.63
C -1.75 0.21 -0.27 3.45 4.42 9.90
C -0.56 -0.24 0.19 0.54 0.27 -1.19
C 0.12 -1.11 -0.78 -3.23 -0.35 0.58
O 0.59 -2.27 -0.22 -3.18 1.95 5.11
S 1.31 -0.34 -1.85 -0.28 -2.41 -3.24
C 2.31 0.39 -0.70 0.62 -0.13 4.67
O 1.97 -1.63 -2.39 -0.35 1.84 0.74
H -2.51 2.28 2.45 0.09 -0.32 -0.89
H -1.68 0.69 2.56 -0.04 0.89 -0.51
H -0.83 2.06 1.66 -1.48 -0.48 0.75
H -2.43 -0.07 -0.89 -3.37 -1.61 -4.05
H 0.03 0.07 1.07 -1.05 0.05 -0.60
H -0.75 -1.42 -1.40 0.79 0.26 -0.93
H 1.14 -2.49 -0.85 5.12 -3.11 -4.95
H 2.47 -0.35 0.18 -0.31 1.04 -1.27
H 3.29 0.63 -1.00 0.84 0.28 -1.01
H 1.82 1.30 -0.28 0.23 -0.67 -0.49